Computed geometry and vibrations of CC(=O)[C@@H]1O[C@@H](CN)C[C@@H]1F, C7H12FNO2 (gas phase, Å, at the energy minimum):

Frequencies (harmonic, cm-1): 32, 67, 108, 122, 151, 158, 218, 257, 260, 327, 342, 422, 458, 512, 606, 633, 658, 798, 821, 861, 871, 888, 912, 952, 994, 997, 1018, 1030, 1067, 1111, 1128, 1165, 1208, 1219, 1264, 1280, 1311, 1323, 1336, 1338, 1374, 1380, 1397, 1422, 1432, 1468, 1477, 1483, 1506, 1650, 1779, 3004, 3033, 3043, 3054, 3076, 3077, 3129, 3134, 3143, 3170, 3514, 3601
Zero-point energy: 120.9 kcal/mol
Entropy at 298.15 K (vibrations below 60 cm^-1 counted as 60): 439.4 J/(mol K)
Rotational constants (GHz): 1.941, 0.746, 0.664

23
CC(=O)[C@@H]1O[C@@H](CN)C[C@@H]1F
C 1.545 -1.848 0.399
C -0.863 0.760 0.206
H 0.451 -1.754 2.217
H -0.563 2.718 0.978
C -1.363 -0.039 -0.989
F -1.114 -2.121 0.103
H 0.839 2.490 -0.951
H -1.407 0.476 1.111
O 0.515 0.371 0.366
H -0.239 3.661 -1.286
N -0.142 2.669 -1.125
O 2.135 -2.714 -0.205
H -1.952 2.561 -0.096
H 2.017 -2.612 2.320
C 0.793 -0.790 -0.400
H -2.431 -0.239 -0.955
H -0.482 -1.904 -1.791
H -1.112 0.487 -1.910
C -0.911 2.265 0.045
H 1.409 -0.536 -1.267
C -0.554 -1.308 -0.886
C 1.492 -1.764 1.893
H 1.938 -0.828 2.225